Computed bond lengths and angles of C[C@H]1c2c(F)cccc2C[C@@H]1CN (isolated molecules, atoms numbered as in the SMILES, hydrogens last)

{"bond": "C1-C2", "length_angstrom": 1.528}
{"bond": "C2-C3", "length_angstrom": 1.505}
{"bond": "C3:C4", "length_angstrom": 1.380}
{"bond": "C4-F5", "length_angstrom": 1.348}
{"bond": "C4:C6", "length_angstrom": 1.384}
{"bond": "C6:C7", "length_angstrom": 1.393}
{"bond": "C7:C8", "length_angstrom": 1.393}
{"bond": "C8:C9", "length_angstrom": 1.389}
{"bond": "C9-C10", "length_angstrom": 1.507}
{"bond": "C10-C11", "length_angstrom": 1.542}
{"bond": "C11-C12", "length_angstrom": 1.524}
{"bond": "C12-N13", "length_angstrom": 1.461}
{"bond": "C11-C2", "length_angstrom": 1.547}
{"bond": "C9:C3", "length_angstrom": 1.393}

{"angle": "C1-C2-C3", "value_degrees": 111.2}
{"angle": "C1-C2-C11", "value_degrees": 112.8}
{"angle": "C3-C2-C11", "value_degrees": 102.0}
{"angle": "C2-C3-C4", "value_degrees": 129.5}
{"angle": "C2-C3-C9", "value_degrees": 111.6}
{"angle": "C4-C3-C9", "value_degrees": 118.9}
{"angle": "C3-C4-F5", "value_degrees": 119.2}
{"angle": "C3-C4-C6", "value_degrees": 121.7}
{"angle": "F5-C4-C6", "value_degrees": 119.1}
{"angle": "C4-C6-C7", "value_degrees": 118.7}
{"angle": "C6-C7-C8", "value_degrees": 120.9}
{"angle": "C7-C8-C9", "value_degrees": 118.9}
{"angle": "C8-C9-C10", "value_degrees": 129.4}
{"angle": "C8-C9-C3", "value_degrees": 120.9}